## Reaction enthalpies from bond strengths, computed (isolated molecules, 298.15 K, bond dissociation enthalpies in kcal/mol, from a machine-learned potential, ±0.5 kcal/mol)

CN(C)CC=CCCO + N -> CN(C)CC=CCCN + O: ΔH -1.0 kcal/mol
  broken: C-O in CN(C)CC=CCCO 96.9, N-H in N 107.2
  formed: C-N in CN(C)CC=CCCN 86.5, O-H in O 118.6